Computed conformers (isolated molecules, atoms numbered as in the SMILES, hydrogens last, machine-learned potential, ±0.4 kJ/mol)

CC#C/C=C\C=N/CC(=O)O:

{"conformer": "1", "shape": "C4-C5-C6-N7 180°; C6-N7-C8-C9 180°; N7-C8-C9-O10 -180°; C8-C9-O11-H20 0°; hydrogen bond O11-H···N7 1.90 Å", "energy_above_the_lowest_kj_per_mol": 0.0}
{"conformer": "2", "shape": "C4-C5-C6-N7 -180°; C6-N7-C8-C9 -180°; N7-C8-C9-O10 180°; C8-C9-O11-H20 0°; hydrogen bond O11-H···N7 1.90 Å", "energy_above_the_lowest_kj_per_mol": 0.0}
{"conformer": "3", "shape": "C4-C5-C6-N7 59°; C6-N7-C8-C9 -128°; N7-C8-C9-O10 168°; C8-C9-O11-H20 1°; hydrogen bond O11-H···N7 1.96 Å", "energy_above_the_lowest_kj_per_mol": 9.2}
{"conformer": "4", "shape": "C4-C5-C6-N7 -175°; C6-N7-C8-C9 -79°; N7-C8-C9-O10 25°; C8-C9-O11-H20 -177°", "energy_above_the_lowest_kj_per_mol": 12.1}

CC#C/C=C\C=N\CC(=O)O:

{"conformer": "1", "shape": "C4-C5-C6-N7 180°; C6-N7-C8-C9 -143°; N7-C8-C9-O10 168°; C8-C9-O11-H20 3°; hydrogen bond O11-H···N7 1.96 Å", "energy_above_the_lowest_kj_per_mol": 0.0}
{"conformer": "2", "shape": "C4-C5-C6-N7 180°; C6-N7-C8-C9 180°; N7-C8-C9-O10 180°; C8-C9-O11-H20 0°; hydrogen bond O11-H···N7 1.92 Å", "energy_above_the_lowest_kj_per_mol": 1.9}
{"conformer": "3", "shape": "C4-C5-C6-N7 -179°; C6-N7-C8-C9 109°; N7-C8-C9-O10 -26°; C8-C9-O11-H20 177°", "energy_above_the_lowest_kj_per_mol": 7.8}
{"conformer": "4", "shape": "C4-C5-C6-N7 180°; C6-N7-C8-C9 -118°; N7-C8-C9-O10 -135°; C8-C9-O11-H20 179°", "energy_above_the_lowest_kj_per_mol": 8.8}
{"conformer": "5", "shape": "C4-C5-C6-N7 -22°; C6-N7-C8-C9 -142°; N7-C8-C9-O10 171°; C8-C9-O11-H20 3°; hydrogen bond O11-H···N7 1.90 Å", "energy_above_the_lowest_kj_per_mol": 9.6}

CC#C/C=C\C=N/CCl:

{"conformer": "1", "shape": "C4-C5-C6-N7 -177°; C6-N7-C8-Cl9 -75°", "energy_above_the_lowest_kj_per_mol": 0.0}
{"conformer": "2", "shape": "C4-C5-C6-N7 -180°; C6-N7-C8-Cl9 -180°", "energy_above_the_lowest_kj_per_mol": 4.7}
{"conformer": "3", "shape": "C4-C5-C6-N7 60°; C6-N7-C8-Cl9 -133°", "energy_above_the_lowest_kj_per_mol": 14.8}
{"conformer": "4", "shape": "C4-C5-C6-N7 -59°; C6-N7-C8-Cl9 -43°", "energy_above_the_lowest_kj_per_mol": 17.9}

CC#C/C=C\C=N\CCl:

{"conformer": "1", "shape": "C4-C5-C6-N7 179°; C6-N7-C8-Cl9 -115°", "energy_above_the_lowest_kj_per_mol": 0.0}
{"conformer": "2", "shape": "C4-C5-C6-N7 180°; C6-N7-C8-Cl9 -115°", "energy_above_the_lowest_kj_per_mol": 0.0}
{"conformer": "3", "shape": "C4-C5-C6-N7 -4°; C6-N7-C8-Cl9 0°", "energy_above_the_lowest_kj_per_mol": 6.3}
{"conformer": "4", "shape": "C4-C5-C6-N7 180°; C6-N7-C8-Cl9 180°", "energy_above_the_lowest_kj_per_mol": 8.8}
{"conformer": "5", "shape": "C4-C5-C6-N7 -12°; C6-N7-C8-Cl9 -116°", "energy_above_the_lowest_kj_per_mol": 18.8}

CC#C/C=C/C=N\[Si](C)(C)C:

{"conformer": "1", "shape": "C4-C5-C6-N7 -180°; C6-N7-Si8-C9 -180°", "energy_above_the_lowest_kj_per_mol": 0.0}
{"conformer": "2", "shape": "C4-C5-C6-N7 -179°; C6-N7-Si8-C9 59°", "energy_above_the_lowest_kj_per_mol": 0.0}
{"conformer": "3", "shape": "C4-C5-C6-N7 -38°; C6-N7-Si8-C9 101°", "energy_above_the_lowest_kj_per_mol": 15.6}
{"conformer": "4", "shape": "C4-C5-C6-N7 -37°; C6-N7-Si8-C9 -26°", "energy_above_the_lowest_kj_per_mol": 15.6}

CC#C/C=C/C=N\c1cccs1:

{"conformer": "1", "shape": "C4-C5-C6-N7 175°; C6-N7-C8-C9 -48°", "energy_above_the_lowest_kj_per_mol": 0.0}
{"conformer": "2", "shape": "C4-C5-C6-N7 -25°; C6-N7-C8-C9 -71°", "energy_above_the_lowest_kj_per_mol": 20.9}